Tautomeric equilibria (calculated, isolated molecules, 298.15 K, ±0.018 eV)

tautomer A: tautomer B | ΔH (A to B) (eV) | ΔG (A to B) (eV)
[O-][N+](O)=CNCC(F)(F)F: O=[N+]([O-])CNCC(F)(F)F | -0.471 | -0.455
[O-][N+](O)=CNCC1CC1: O=[N+]([O-])CNCC1CC1 | -0.522 | -0.503
[O-][N+](O)=CNCF: O=[N+]([O-])CNCF | -0.442 | -0.423
O=[N+]([O-])CNC=[N+]([O-])O: O=[N+]([O-])CNC[N+](=O)[O-] | -0.414 | -0.409
[O-][N+](O)=CNC=[N+]([O-])O: O=[N+]([O-])CNC[N+](=O)[O-] | -0.872 | -0.850
C#CCCNOC(=C)O: C#CCCNOC(C)=O | -1.040 | -1.081
C=C(C)CNOC(=C)O: C=C(C)CNOC(C)=O | -1.127 | -1.152
C=CCCNOC(=C)O: C=CCCNOC(C)=O | -1.074 | -1.111
C=CCNOC(=C)O: C=CCNOC(C)=O | -1.108 | -1.124
C=C(O)ONCC#CC: CC#CCNOC(C)=O | -1.113 | -1.136
C=C(O)ONCC=C(C)O: CC(=O)CCNOC(C)=O | -1.527 | -1.539
C=C(O)CCNOC(C)=O: CC(=O)CCNOC(C)=O | -0.469 | -0.462
C=C(O)ONCCC(C)=O: CC(=O)CCNOC(C)=O | -1.043 | -1.026
C=C(O)CCNOC(=C)O: CC(=O)CCNOC(C)=O | -1.575 | -1.590
C=C(O)OCNOC(=C)O: CC(=O)OCNOC(C)=O | -2.372 | -2.389
C=C(O)OCNOC(C)=O: CC(=O)OCNOC(C)=O | -1.169 | -1.213
C=C(O)ONCOC(C)=O: CC(=O)OCNOC(C)=O | -1.158 | -1.161
C=C(O)ONCB(O)O: CC(=O)ONCB(O)O | -1.109 | -1.177